Geometry, calculated (isolated molecules, Å, at the energy minimum):

CC(=O)[C@@H]1[C@H](C(=O)N(C)c2nsc(O)n2)OC[C@@H]1C(F)(F)F, C11H12F3N3O4S:

34
CC(=O)[C@@H]1[C@H](C(=O)N(C)c2nsc(O)n2)OC[C@@H]1C(F)(F)F
H 1.498 1.446 -1.009
H -2.639 -0.288 -5.017
N -1.401 -1.628 -0.661
N -2.180 -0.857 -2.772
F 2.483 3.779 0.930
C -2.235 -0.799 -1.405
H -1.480 -3.176 -2.035
H 0.305 2.640 1.532
C -1.397 -3.055 -0.959
C -0.576 0.285 0.705
S -3.828 0.897 -1.985
O -0.413 -1.994 1.339
C 0.708 0.534 1.510
H -1.435 0.660 1.270
H 3.463 -1.582 1.880
C 2.636 -0.997 2.269
C 1.816 -0.454 1.138
H 3.005 -0.187 2.899
H 1.987 -1.626 2.879
F 2.598 2.518 2.677
C -0.802 -1.208 0.494
F 3.368 1.822 0.791
O 1.998 -0.763 -0.018
H 0.401 2.849 -0.868
C -3.010 0.032 -3.225
H 0.519 0.493 2.580
C 0.675 1.885 -0.445
N -3.068 0.013 -0.807
H -2.225 -3.560 -0.461
O -0.464 1.031 -0.503
C 1.008 1.966 1.040
H -0.463 -3.476 -0.605
C 2.374 2.514 1.354
O -3.226 0.287 -4.512

Rotational constants (GHz): 0.483, 0.162, 0.137

N=C(CC(F)F)OCC(F)(F)F, C5H6F5NO:

18
N=C(CC(F)F)OCC(F)(F)F
C 0.889 1.620 0.599
H -1.285 1.671 0.854
N 1.858 -0.686 0.589
H 0.713 -1.846 -1.454
C -0.136 -1.576 -0.830
O -0.095 -0.207 -0.474
C -0.368 1.948 1.368
F -2.490 -1.468 -0.889
F -0.346 1.311 2.568
H 1.745 1.925 1.196
F -1.511 -3.055 -1.975
H 0.876 2.194 -0.327
F -1.441 -1.030 -2.716
H -0.149 -2.212 0.052
F -0.399 3.280 1.621
H 2.577 -0.253 1.156
C 0.973 0.158 0.272
C -1.411 -1.774 -1.610

Rotational constants (GHz): 1.656, 0.425, 0.388

Br[C@@H]1CCC[C@@H]1/C=N/[C@@H]1OCNc2ocnc21, C11H14BrN3O2:

31
Br[C@@H]1CCC[C@@H]1/C=N/[C@@H]1OCNc2ocnc21
H 0.580 1.522 -0.420
C 1.680 -0.395 -0.468
C 0.618 0.525 0.031
H -4.694 0.649 -1.777
C 3.125 0.035 -0.227
H 3.969 -1.869 -0.608
H 3.418 0.027 0.817
H -2.344 -0.124 4.077
H 3.431 -0.363 -3.171
H -0.909 2.141 1.098
C 1.623 -0.634 -1.987
C -2.312 -0.091 2.993
H 1.560 -1.344 0.062
H 3.102 -2.044 -2.797
N -0.216 0.152 0.914
N -3.688 0.048 2.482
H 4.925 -0.564 -1.307
C -1.249 1.115 1.254
N -2.823 1.033 -0.831
Br 3.431 1.889 -0.806
H -4.269 -0.752 2.691
H -1.836 -0.989 2.587
C -2.505 0.829 0.508
O -4.606 0.216 0.260
C -3.586 0.336 1.140
C -4.051 0.661 -0.916
C 3.911 -0.907 -1.123
C 3.060 -1.033 -2.399
H 1.323 0.286 -2.490
O -1.553 1.037 2.643
H 0.883 -1.393 -2.231

Rotational constants (GHz): 0.782, 0.157, 0.150

Br[C@@H]1CCC[C@@H]1/C=N\[C@@H]1OCNc2ocnc21, C11H14BrN3O2:

31
Br[C@@H]1CCC[C@@H]1/C=N\[C@@H]1OCNc2ocnc21
H -1.230 -0.073 0.118
O 1.612 -0.166 2.762
C 1.660 -2.739 -0.762
C -1.103 0.882 -0.395
C 2.509 -1.881 0.995
C 3.007 -0.259 2.521
N 3.414 -1.555 1.986
C 0.854 -0.136 1.558
N 0.829 -1.797 -0.466
H -4.277 0.877 -0.929
Br -0.590 2.024 -3.014
O 2.728 -2.857 0.074
H 3.492 -2.267 2.700
H -2.789 1.615 0.776
H -2.838 0.150 -3.175
N 1.005 1.160 0.929
C 1.367 -1.239 0.691
C 0.139 1.567 0.089
H 3.297 0.507 1.802
H 1.607 -3.442 -1.573
C -2.582 0.187 -2.120
H -2.128 2.788 -0.349
H -3.595 2.098 -1.989
H 0.315 2.553 -0.339
C -1.118 0.506 -1.878
H -2.768 -0.801 -1.690
H -0.171 -0.320 1.884
H 3.496 -0.098 3.475
C -3.345 1.266 -1.335
C -2.375 1.734 -0.223
H -0.420 -0.286 -2.122

Rotational constants (GHz): 0.702, 0.201, 0.189